# Calculated bond dissociation enthalpies (isolated molecules, 298.15 K, ±0.5 kcal/mol)

## CN(C)c1cscc1N(C)C

{"bond": "C-N", "radicals_formed": "[CH3] + C[N]c1cscc1N(C)C", "bond_dissociation_enthalpy_kcal_per_mol": 67.8}
{"bond": "C-N", "radicals_formed": "C[N]C + CN(C)c1[c]csc1", "bond_dissociation_enthalpy_kcal_per_mol": 96.1}
{"bond": "C-H", "radicals_formed": "[CH2]N(C)c1cscc1N(C)C + [H]", "bond_dissociation_enthalpy_kcal_per_mol": 92.2}
{"bond": "C-H", "radicals_formed": "CN(C)c1[c]scc1N(C)C + [H]", "bond_dissociation_enthalpy_kcal_per_mol": 117.3}

## CN(C)c1cscc1S(C)(=O)=O

{"bond": "C-N", "radicals_formed": "[CH3] + C[N]c1cscc1S(C)(=O)=O", "bond_dissociation_enthalpy_kcal_per_mol": 69.5}
{"bond": "C-N", "radicals_formed": "C[N]C + CS(=O)(=O)c1[c]csc1", "bond_dissociation_enthalpy_kcal_per_mol": 98.7}
{"bond": "C-S", "radicals_formed": "CN(C)c1[c]csc1 + C[S](=O)=O", "bond_dissociation_enthalpy_kcal_per_mol": 84.4}
{"bond": "C-S", "radicals_formed": "CN(C)c1cscc1[S](=O)=O + [CH3]", "bond_dissociation_enthalpy_kcal_per_mol": 74.0}
{"bond": "C-H", "radicals_formed": "[CH2]N(C)c1cscc1S(C)(=O)=O + [H]", "bond_dissociation_enthalpy_kcal_per_mol": 92.9}
{"bond": "C-H", "radicals_formed": "CN(C)c1[c]scc1S(C)(=O)=O + [H]", "bond_dissociation_enthalpy_kcal_per_mol": 117.7}
{"bond": "C-H", "radicals_formed": "CN(C)c1cs[c]c1S(C)(=O)=O + [H]", "bond_dissociation_enthalpy_kcal_per_mol": 119.7}
{"bond": "C-H", "radicals_formed": "[CH2]S(=O)(=O)c1cscc1N(C)C + [H]", "bond_dissociation_enthalpy_kcal_per_mol": 104.5}

## COC(=O)c1cscc1C

{"bond": "C-O", "radicals_formed": "[CH3] + Cc1cscc1C([O])=O", "bond_dissociation_enthalpy_kcal_per_mol": 87.7}
{"bond": "C-O", "radicals_formed": "C[O] + Cc1cscc1[C]=O", "bond_dissociation_enthalpy_kcal_per_mol": 99.7}
{"bond": "C-C", "radicals_formed": "CO[C]=O + Cc1[c]csc1", "bond_dissociation_enthalpy_kcal_per_mol": 110.6}
{"bond": "C-C", "radicals_formed": "COC(=O)c1[c]csc1 + [CH3]", "bond_dissociation_enthalpy_kcal_per_mol": 107.5}
{"bond": "C-H", "radicals_formed": "[CH2]OC(=O)c1cscc1C + [H]", "bond_dissociation_enthalpy_kcal_per_mol": 99.0}
{"bond": "C-H", "radicals_formed": "COC(=O)c1[c]scc1C + [H]", "bond_dissociation_enthalpy_kcal_per_mol": 118.5}
{"bond": "C-H", "radicals_formed": "COC(=O)c1cs[c]c1C + [H]", "bond_dissociation_enthalpy_kcal_per_mol": 118.1}
{"bond": "C-H", "radicals_formed": "[CH2]c1cscc1C(=O)OC + [H]", "bond_dissociation_enthalpy_kcal_per_mol": 90.9}